## Enthalpies of isomers of C7H8N4O5S, computed (gas phase, 298.15 K, from a machine-learned potential, ±1.1 kJ/mol)

isomer: ΔH relative to the lowest isomer listed (kJ/mol)
COC(=O)c1nc(S(N)(=O)=O)ncc1/C=N/O: 0
COC(=O)c1nc(S(N)(=O)=O)ncc1/C=N\O: 14